Calculated electron affinities of radicals (gas phase, 298.15 K, ±2 kJ/mol):

radical	anion	electron affinity (kJ/mol)
O=C(O)[CH]C(=O)C(F)(F)F	O=C(O)[CH-]C(=O)C(F)(F)F	385.7
[O]C(=O)CC(=O)C(F)(F)F	O=C([O-])CC(=O)C(F)(F)F	409.4